Tautomers (calculated, isolated molecules, 298.15 K, from a machine-learned potential, ±1.9 kJ/mol):

tautomer A	tautomer B	ΔH (A to B) (kJ/mol)	ΔG (A to B) (kJ/mol)	B at equilibrium (%)
CC(O)=NC1CC1=[N+]([O-])O	CC(=O)NC1CC1[N+](=O)[O-]	-153	-153	>99
CC(O)=NC1CC1[N+](=O)[O-]	CC(=O)NC1CC1[N+](=O)[O-]	-50	-50	>99
C=C(O)NC1CC1[N+](=O)[O-]	CC(=O)NC1CC1[N+](=O)[O-]	-91	-93	>99
C=C(O)NC1CC1=[N+]([O-])O	CC(=O)NC1CC1[N+](=O)[O-]	-213	-217	>99
CC(O)=NC1CC1c1ccc(C(F)(F)F)cc1	CC(=O)NC1CC1c1ccc(C(F)(F)F)cc1	-48	-50	>99
C=C(O)NC1CC1c1ccc(C(F)(F)F)cc1	CC(=O)NC1CC1c1ccc(C(F)(F)F)cc1	-94	-99	>99
C=C(O)OC1CC1C#N	CC(=O)OC1CC1C#N	-105	-106	>99
C=C(O)OC1CC1c1ccc([N+](=O)[O-])cc1	CC(=O)OC1CC1c1ccc([N+](=O)[O-])cc1	-103	-107	>99
COC(O)=C1CC1C(F)(F)F	COC(=O)C1CC1C(F)(F)F	-160	-158	>99
COC(O)=C1CC1CCl	COC(=O)C1CC1CCl	-159	-156	>99